## Calculated enthalpies of homolysis of COC(=O)c1cocc1C(C)C (gas phase, 298.15 K, ±0.5 kcal/mol)

| bond | radicals formed | enthalpy of homolysis (kcal/mol) |
| --- | --- | --- |
| C-O | methyl radical, [CH3] + CC(C)c1cocc1C([O])=O | 88.2 |
| C-O | methoxy radical, C[O] + CC(C)c1cocc1[C]=O | 99.8 |
| C-C | CO[C]=O + CC(C)c1[c]coc1 | 115.2 |
| C-C | COC(=O)c1[c]coc1 + isopropyl radical, C[CH]C | 110.2 |
| C-C | C[CH]c1cocc1C(=O)OC + methyl radical, [CH3] | 78.0 |
| C-H | [CH2]OC(=O)c1cocc1C(C)C + hydrogen atom, [H] | 99.0 |
| C-H | COC(=O)c1[c]occ1C(C)C + hydrogen atom, [H] | 120.2 |
| C-H | COC(=O)c1co[c]c1C(C)C + hydrogen atom, [H] | 120.1 |
| C-H | COC(=O)c1cocc1[C](C)C + hydrogen atom, [H] | 90.9 |
| C-H | [CH2]C(C)c1cocc1C(=O)OC + hydrogen atom, [H] | 102.3 |